# Bonds broken and formed, computed (gas phase, 298.15 K, bond dissociation enthalpies in kcal/mol, machine-learned potential, ±0.5 kcal/mol)

CSC(N)C(=O)NCN + hydrogen sulfide (S) → CSC(N)S + NCNC=O
Broken: C-C in CSC(N)C(=O)NCN 79.8, S-H in hydrogen sulfide (S) 90.9
Formed: C-S in CSC(N)S 65.0, C-H in NCNC=O 94.0
ΔH = 170.7 - 159.0 = 11.7 kcal/mol

CSC(N)C(=O)NCS + hydrogen ([H][H]) → CSC(N)C=O + NCS
Broken: C-N in CSC(N)C(=O)NCS 99.4, H-H in hydrogen ([H][H]) 104.1
Formed: C-H in CSC(N)C=O 90.9, N-H in NCS 100.7
ΔH = 203.5 - 191.6 = 11.9 kcal/mol